Computed reaction enthalpies from bond strengths (isolated molecules, 298.15 K, bond dissociation enthalpies in kJ/mol, ±3 kJ/mol)

O=C(NC(Br)c1ccccc1)c1ccccc1 + C (methane) → CBr (bromomethane) + O=C(NCc1ccccc1)c1ccccc1; broken Br-C in O=C(NC(Br)c1ccccc1)c1ccccc1 222, C-H in C (methane) 438; formed Br-C in CBr (bromomethane) 294, C-H in O=C(NCc1ccccc1)c1ccccc1 343; ΔH 660 - 637 = 23 kJ/mol